# Reaction enthalpies from bond strengths (calculated, gas phase, 298.15 K, bond dissociation enthalpies in kcal/mol, from a machine-learned potential, ±0.6 kcal/mol)

FC(F)(F)c1ccc(CCS)cc1 + Cl -> FC(F)(F)c1ccc(CCl)cc1 + CS; broken C-C in FC(F)(F)c1ccc(CCS)cc1 71.9, Cl-H in Cl 103.0; formed C-Cl in FC(F)(F)c1ccc(CCl)cc1 71.0, C-H in CS 94.8; ΔH 174.9 - 165.8 = 9.1 kcal/mol

FC(F)CCc1ccc(C(F)(F)F)cc1 + CCl -> CF + FC(Cl)CCc1ccc(C(F)(F)F)cc1; broken F-C in FC(F)CCc1ccc(C(F)(F)F)cc1 121.2, C-Cl in CCl 83.6; formed F-C in CF 110.3, C-Cl in FC(Cl)CCc1ccc(C(F)(F)F)cc1 86.0; ΔH 204.8 - 196.3 = 8.5 kcal/mol